## Calculated isomers (isolated molecules, 298.15 K)

### C2H2ClF3O (±0.3 kcal/mol)

isomer: relative enthalpy (kcal/mol)
O[C@H](Cl)C(F)(F)F: 0.0
FC(F)(F)OCCl: 1.6

### C10H10 (±0.5 kcal/mol)

C1=C[C@H](c2ccccc2)C1: 0.0
C#CCc1cccc(C)c1: 2.7
C=C=CCc1ccccc1: 2.9
C#CCC1C=CC=CC=C1: 33.9
C#C/C=C(\CC#C)C1CC1: 75.5

### C11H13N3O3 (±0.3 kcal/mol)

O=C(Cc1ccnc(/C=N/O)n1)[C@H]1CCCO1: 0.0
O=C(Cc1ccnc(/C=N\O)n1)[C@H]1CCCO1: 0.8

### C11H18O2 (±0.2 kcal/mol)

C1CC[C@H]2COO[C@]23CCC[C@@H]3C1: 0.0
C1CC[C@H]2COO[C@]23CCC[C@H]3C1: 0.6
C1CC[C@H]2COO[C@@]23CCC[C@H]3C1: 5.0
C1CC[C@H]2COO[C@@]23CCC[C@@H]3C1: 15.2

### C6H8F2N2O (±0.2 kcal/mol)

O/N=C\N1[C@H]2[C@H](F)[C@H]2C[C@H]1F: 0.0
O/N=C/N1[C@H]2[C@@H](F)[C@H]2C[C@@H]1F: 0.3
O/N=C\N1[C@H]2[C@H](F)[C@H]2C[C@@H]1F: 0.8

### C15H18ClFN6O (±0.3 kcal/mol)

NC[C@H]1C[C@H](Cl)C[C@@H]1/C=C/c1ccc(F)nc1[C@H](O)c1nn[nH]n1: 0.0
NC[C@H]1C[C@H](Cl)C[C@H]1/C=C\c1ccc(F)nc1[C@H](O)c1nn[nH]n1: 2.2
NC[C@H]1C[C@H](Cl)C[C@H]1/C=C/c1ccc(F)nc1[C@H](O)c1nn[nH]n1: 4.5
NC[C@H]1C[C@H](Cl)C[C@@H]1/C=C\c1ccc(F)nc1[C@H](O)c1nn[nH]n1: 5.7

### C8H12O3 (±0.5 kcal/mol)

CC[C@H]1COC(=O)[C@@H]1C(C)=O: 0.0
O=C(O)[C@H]1CCC=C[C@@H]1CO: 4.3
C=C(C)CC(=O)OC(=O)CC: 8.1
COC(=O)[C@H]1CCC[C@@H]1C=O: 8.7
O=C(O)CCC(=O)C1CCC1: 10.9
C=C(/C=C/CC(=O)O)CCO: 20.7
CC(=O)CC(=O)OCC1CC1: 24.1
C=CCCC(=O)[C@H](O)C(C)=O: 25.0
C=CO[C@H](/C=C\C(=O)O)CC: 27.7
C=C(C)/C=C/C(=O)OCOC: 33.9
C#CC[C@H](CO)CCC(=O)O: 35.7
C=C(CO/C=C\O)CC(C)=O: 45.7

### C11H8F3NO2 (±0.7 kcal/mol)

COC(=O)c1ccc2c(C(F)(F)F)c[nH]c2c1: 0.0
N#Cc1ccc(C[C@H](C(=O)O)C(F)(F)F)cc1: 1.8
N#Cc1ccc(/C=C\OCOC(F)(F)F)cc1: 37.4